**Computed conformers (gas phase, atoms numbered as in the SMILES, hydrogens last, machine-learned potential, ±0.1 kcal/mol)**

N#CCC(=O)Oc1ccccc1:

conformer	shape	energy above the lowest (kcal/mol)
1	C2-C3-C4-O5 139°; C3-C4-O6-C7 179°; C4-O6-C7-C8 63°	0.00
2	C2-C3-C4-O5 4°; C3-C4-O6-C7 -180°; C4-O6-C7-C8 120°	0.12
3	C2-C3-C4-O5 -103°; C3-C4-O6-C7 8°; C4-O6-C7-C8 88°	3.89

CC(=O)[C@H]1CC[C@H](C[C@H]2Cc3ncnnc32)C1:

conformer	shape	energy above the lowest (kcal/mol)
1	C1-C2-C4-C5 75°; C6-C7-C8-C9 68°; C7-C8-C9-C10 179°	0.00
2	C1-C2-C4-C5 76°; C6-C7-C8-C9 67°; C7-C8-C9-C10 73°	0.06
3	C1-C2-C4-C5 74°; C6-C7-C8-C9 176°; C7-C8-C9-C10 79°	0.15
4	C1-C2-C4-C5 -67°; C6-C7-C8-C9 -175°; C7-C8-C9-C10 -159°	0.45
5	C1-C2-C4-C5 157°; C6-C7-C8-C9 177°; C7-C8-C9-C10 -46°	0.62

CC(=O)[C@H]1CC[C@@H](C[C@@H]2Cc3ncnnc32)C1:

conformer	shape	energy above the lowest (kcal/mol)
1	C1-C2-C4-C5 85°; C6-C7-C8-C9 -178°; C7-C8-C9-C10 167°	0.00
2	C1-C2-C4-C5 168°; C6-C7-C8-C9 -179°; C7-C8-C9-C10 167°	0.47
3	C1-C2-C4-C5 74°; C6-C7-C8-C9 -60°; C7-C8-C9-C10 -172°	1.02
4	C1-C2-C4-C5 83°; C6-C7-C8-C9 -178°; C7-C8-C9-C10 -81°	1.34
5	C1-C2-C4-C5 169°; C6-C7-C8-C9 -65°; C7-C8-C9-C10 -72°	1.36

Fc1nccnc1O[C@H](CN1CCCCC1)c1ncn[nH]1:

conformer	shape	energy above the lowest (kcal/mol)
1	N6-C7-O8-C9 -2°; C7-O8-C9-C10 -80°; O8-C9-C10-N11 -67°; C9-C10-N11-C12 -156°; O8-C9-C17-N18 -91°; C10 on N11 equatorial; hydrogen bond N21-H···N11 2.12 Å	0.00
2	N6-C7-O8-C9 10°; C7-O8-C9-C10 -158°; O8-C9-C10-N11 -62°; C9-C10-N11-C12 94°; O8-C9-C17-N18 -110°; C10 on N11 equatorial; hydrogen bond N21-H···N11 2.21 Å	0.57
3	N6-C7-O8-C9 6°; C7-O8-C9-C10 -162°; O8-C9-C10-N11 -62°; C9-C10-N11-C12 -139°; O8-C9-C17-N18 -117°; C10 on N11 equatorial; hydrogen bond N21-H···N11 2.28 Å	0.59
4	N6-C7-O8-C9 -10°; C7-O8-C9-C10 -153°; O8-C9-C10-N11 68°; C9-C10-N11-C12 58°; O8-C9-C17-N18 105°; C10 on N11 equatorial; hydrogen bond N21-H···N6 2.27 Å	1.93